**Computed reaction enthalpies from bond strengths (gas phase, 298.15 K, bond dissociation enthalpies in kcal/mol, ±0.5 kcal/mol)**

CC(C)CC#CC(F)F + [H][H] -> CCC + CC#CC(F)F: ΔH -8.0 kcal/mol
  broken: C-C in CC(C)CC#CC(F)F 78.5, H-H in [H][H] 104.1
  formed: C-H in CCC 98.4, C-H in CC#CC(F)F 92.2